## Tautomeric equilibria (calculated, gas phase, 298.15 K, from a machine-learned potential, ±1.5 kJ/mol)

tautomer A: tautomer B; ΔH (A to B) (kJ/mol); ΔG (A to B) (kJ/mol)
CN=C(O)OCBr: CNC(=O)OCBr; -79.3; -80.8
CN=C(O)OCC1CC1: CNC(=O)OCC1CC1; -81.1; -81.9
CNC(=O)OC=CO: CNC(=O)OCC=O; -28.3; -27.1
CN=C(O)OC=CO: CNC(=O)OCC=O; -106.1; -109.0
CN=C(O)OCC=O: CNC(=O)OCC=O; -79.5; -80.1
CN=C(O)OCF: CNC(=O)OCF; -87.7; -88.3
CN=C(O)OCN: CNC(=O)OCN; -81.4; -80.5
CN=C(O)OCN(C)C: CNC(=O)OCN(C)C; -81.8; -83.2
CN=C(O)OCOC: CNC(=O)OCOC; -78.7; -80.1
CN=C(O)OCS: CNC(=O)OCS; -79.8; -81.5